# Isomers of C8H12O4S, computed (gas phase, 298.15 K, ±0.6 kcal/mol)

| isomer | relative enthalpy (kcal/mol) |
| --- | --- |
| C=C/C=C(\CCO)C(=O)S(C)(=O)=O | 2.5 |
| C=C/C=C(\C(=O)CCO)S(C)(=O)=O | 0.0 |